Heats of reaction (computed, isolated molecules, 298.15 K, ±3 kJ/mol)

reaction: type; heat of reaction (kJ/mol)
CC(=O)Oc1ccc([Si](C)(C)C)s1 + ClCl = C[Si](C)(C)c1ccc(OC(=O)CCl)s1 + Cl: chlorination of a saturated carbon; -94